## Proton affinities, calculated (isolated molecules, 298.15 K, from a machine-learned potential, ±2 kJ/mol)

### C=CC1(SC)CCCCCCC1

ion formed: atom; proton affinity (kJ/mol)
C=CC1([SH+]C)CCCCCCC1: S; 878.5

### O=Cc1ccc2ccc(CO)cc2n1

O=Cc1ccc2ccc(CO)cc2[nH+]1: N; 948.6
OCc1ccc2ccc(C=[OH+])nc2c1: O; 865.5
O=Cc1ccc2ccc(C[OH2+])cc2n1: O; 784.3

### CN(C)c1c[nH]c2cc(C(C)(C)C)ccc12

C[NH+](C)c1c[nH]c2cc(C(C)(C)C)ccc12: N; 965.6

### C=CN1CC(OC(C)=O)CC1=O

C=CN1CC(OC(C)=O)CC1=[OH+]: O; 885.4
C=CN1CC(OC(C)=[OH+])CC1=O: O; 808.6
C=CN1CC([OH+]C(C)=O)CC1=O: O; 735.8

### Brc1ccn[nH]1

Brc1cc[nH+][nH]1: N; 879.1

### CC(C)(C)C1CN(Cl)CCO1

CC(C)(C)C1C[NH+](Cl)CCO1: N; 885.4
CC(C)(C)C1CN(Cl)CC[OH+]1: O; 818.4

### CSc1cccc(C=CCBr)c1

C[SH+]c1cccc(C=CCBr)c1: S; 840.4